# Acidities, computed (gas phase, 298.15 K, ±0.5 kcal/mol)

## NCNS(=O)(=O)CCO

ion formed: atom; deprotonation enthalpy (kcal/mol)
- NC[N-]S(=O)(=O)CCO: N; 336.3
- NCNS(=O)(=O)[CH-]CO: C; 361.6

## CC(=O)CC(N)CS(C)(=O)=O

- CC(=O)[CH-]C(N)CS(C)(=O)=O: C; 350.5
- [CH2-]C(=O)CC(N)CS(C)(=O)=O: C; 352.2
- [CH2-]S(=O)(=O)CC(N)CC(C)=O: C; 361.6
- CC(=O)CC(N)[CH-]S(C)(=O)=O: C; 362.1
- CC(=O)CC([NH-])CS(C)(=O)=O: N; 374.1